Calculated conformers (gas phase, atoms numbered as in the SMILES, hydrogens last, ±0.004 eV)

CC(C)(C)c1nnnn1[C@@H](O)S

conformer: shape | relative energy (eV)
1: C1-C2-C5-N6 115°; N8-N9-C10-O11 -53°; N9-C10-O11-H23 60°; N9-C10-S12-H24 176° | 0.000
2: C1-C2-C5-N6 -5°; N8-N9-C10-O11 -48°; N9-C10-O11-H23 55°; N9-C10-S12-H24 39° | 0.057
3: C1-C2-C5-N6 18°; N8-N9-C10-O11 137°; N9-C10-O11-H23 176°; N9-C10-S12-H24 92° | 0.155
4: C1-C2-C5-N6 137°; N8-N9-C10-O11 143°; N9-C10-O11-H23 -81°; N9-C10-S12-H24 57° | 0.182
5: C1-C2-C5-N6 -25°; N8-N9-C10-O11 115°; N9-C10-O11-H23 -71°; N9-C10-S12-H24 176° | 0.206

CC(C)(C)c1noc(S(=O)(=O)[C@@H]2C[C@H](N)CCO2)n1

1: C1-C2-C5-N6 125°; O7-C8-S9-O10 -3°; C8-S9-C12-C13 175°; C13-C14-N15-H33 58°; S9 on C12 equatorial; N15 on C14 equatorial | 0.000
2: C1-C2-C5-N6 1°; O7-C8-S9-O10 -14°; C8-S9-C12-C13 178°; C13-C14-N15-H33 -65°; S9 on C12 equatorial; N15 on C14 equatorial | 0.018
3: C1-C2-C5-N6 122°; O7-C8-S9-O10 167°; C8-S9-C12-C13 175°; C13-C14-N15-H33 -66°; S9 on C12 equatorial; N15 on C14 equatorial | 0.037
4: C1-C2-C5-N6 -6°; O7-C8-S9-O10 42°; C8-S9-C12-C13 77°; C13-C14-N15-H33 178°; S9 on C12 equatorial; N15 on C14 equatorial | 0.071

CC(C)(C)c1nocc1F

conformer: shape; relative energy (eV)
1: C1-C2-C5-N6 121°; 0.000
2: C1-C2-C5-N6 180°; 0.079

CC(C)(C)c1nsc(/N=N/[C@@H]2CN[C@@H]3SCCC[C@H]32)n1

conformer: shape | relative energy (eV)
1: C1-C2-C5-N6 1°; S7-C8-N9-N10 0°; N9-N10-C11-C12 -129°; N13 on C14 equatorial; C11 on C19 equatorial | 0.000
2: C1-C2-C5-N6 -120°; S7-C8-N9-N10 -1°; N9-N10-C11-C12 -136°; N13 on C14 equatorial; C11 on C19 equatorial | 0.013
3: C1-C2-C5-N6 122°; S7-C8-N9-N10 -161°; N9-N10-C11-C12 -126°; N13 on C14 equatorial; C11 on C19 equatorial | 0.137
4: C1-C2-C5-N6 -1°; S7-C8-N9-N10 153°; N9-N10-C11-C12 -134°; N13 on C14 equatorial; C11 on C19 equatorial | 0.138
5: C1-C2-C5-N6 120°; S7-C8-N9-N10 -171°; N9-N10-C11-C12 -132°; N13 on C14 equatorial; C11 on C19 equatorial | 0.153

CC(C)(C)c1nsc(Nc2ccccn2)n1

1: C1-C2-C5-N6 119°; S7-C8-N9-C10 0°; C8-N9-C10-C11 -179° | 0.000
2: C1-C2-C5-N6 -1°; S7-C8-N9-C10 179°; C8-N9-C10-C11 0° | 0.119
3: C1-C2-C5-N6 120°; S7-C8-N9-C10 -4°; C8-N9-C10-C11 17° | 0.149
4: C1-C2-C5-N6 -180°; S7-C8-N9-C10 180°; C8-N9-C10-C11 0° | 0.170

CC(C)(C)c1nsc2c(Br)cc(Cl)cc12

conformer: shape; relative energy (eV)
1: C1-C2-C5-N6 0°; 0.000
2: C1-C2-C5-N6 180°; 0.099